**Heats of reaction, computed (isolated molecules, 298.15 K, ±3 kJ/mol)**

reaction: type | reaction enthalpy (kJ/mol) | Gibbs energy of reaction (kJ/mol) | log10 K
- CC(C)C=CN(C)Cc1ccc(N)cc1 + O (water) ⇌ CC(C)C(O)CN(C)Cc1ccc(N)cc1: addition of water to the C=C bond | -33 | 16 | -2.8
- CC(C)CN(C)C=CCCO + O (water) ⇌ CC(C)CN(C)C(O)CCCO: addition of water to the C=C bond | -32 | 23 | -4.1
- CC=CN(C)CO + Br (hydrogen bromide) ⇌ CCC(Br)N(C)CO: addition of hydrogen bromide to the C=C bond | -78 | -33 | 5.7
- CCC=CN(C)CC(C)C + BrBr (bromine) ⇌ CCC(Br)C(Br)N(C)CC(C)C: addition of bromine to the C=C bond | -130 | -81 | 14.2
- CCCN(C)C=CB(O)O + C=CC=C (1,3-butadiene) ⇌ CCCN(C)C1CC=CCC1B(O)O: Diels-Alder reaction with 1,3-butadiene | -127 | -62 | 10.8
- CCCN(C)C=CCCl + Br (hydrogen bromide) ⇌ CCCN(C)C(Br)CCCl: addition of hydrogen bromide to the C=C bond | -74 | -29 | 5.0